**Electron affinities of radicals (computed, gas phase, 298.15 K, from a machine-learned potential, ±0.6 kcal/mol)**

radical: anion, electron affinity (kcal/mol)
[CH2]C(=O)Oc1nccc(S)n1: [CH2-]C(=O)Oc1nccc(S)n1, 54.6
[CH2]C(=O)Oc1nccc(S(C)(=O)=O)n1: [CH2-]C(=O)Oc1nccc(S(C)(=O)=O)n1, 63.1
[CH2]S(=O)(=O)c1ccnc(OC(C)=O)n1: [CH2-]S(=O)(=O)c1ccnc(OC(C)=O)n1, 64.2
CC(=O)Oc1nccc([S])n1: CC(=O)Oc1nccc([S-])n1, 78.7